**Conformers (computed, gas phase, atoms numbered as in the SMILES, hydrogens last, ±0.4 kJ/mol)**

Fc1nc(Cl)c(/N=N/C2(OC(F)(F)F)CCCCCC2)s1

conformer: shape | ΔE (kJ/mol)
1: C4-C6-N7-N8 179°; N7-N8-C9-O10 -20°; N8-C9-O10-C11 -75°; C9-O10-C11-F12 154° | 0.0
2: C4-C6-N7-N8 -180°; N7-N8-C9-O10 15°; N8-C9-O10-C11 76°; C9-O10-C11-F12 -29° | 1.0
3: C4-C6-N7-N8 180°; N7-N8-C9-O10 -169°; N8-C9-O10-C11 47°; C9-O10-C11-F12 31° | 2.0
4: C4-C6-N7-N8 -180°; N7-N8-C9-O10 -19°; N8-C9-O10-C11 -78°; C9-O10-C11-F12 159° | 3.0
5: C4-C6-N7-N8 -179°; N7-N8-C9-O10 -10°; N8-C9-O10-C11 -80°; C9-O10-C11-F12 -83° | 5.7

Fc1nc(/N=C(/S)c2nnon2)ns1

1: N3-C4-N5-C6 -50°; N5-C6-S7-H15 -3°; N5-C6-C8-N9 -30° | 0.0
2: N3-C4-N5-C6 -92°; N5-C6-S7-H15 0°; N5-C6-C8-N9 -178° | 2.4
3: N3-C4-N5-C6 121°; N5-C6-S7-H15 -178°; N5-C6-C8-N9 154° | 3.2

Fc1nc2c(/C(Cl)=C\Br)nccc2o1

1: C4-C5-C6-Cl7 -120° | 0.0
2: C4-C5-C6-Cl7 1° | 16.9

Fc1nc2sc(C(F)(F)F)nc2c(C(F)F)c1Cl

1: S5-C6-C7-F8 -180°; C12-C13-C14-F15 121° | 0.0
2: S5-C6-C7-F8 -60°; C12-C13-C14-F15 -59° | 4.7

Fc1ncc(Oc2nncs2)[nH]1

1: C4-C5-O6-C7 179°; C5-O6-C7-N8 1°; hydrogen bond N12-H···N8 2.06 Å | 0.0
2: C4-C5-O6-C7 0°; C5-O6-C7-N8 0° | 9.6
3: C4-C5-O6-C7 -92°; C5-O6-C7-N8 -165° | 14.8

Fc1nccc(/C=N/c2ccsc2)n1

1: C5-C6-C7-N8 -1°; C7-N8-C9-C10 -147° | 0.0
2: C5-C6-C7-N8 -175°; C7-N8-C9-C10 -143° | 19.3